One bond to hydrogen stretched or pressed: computed positions (Å) and forces (eV/Å, ±0.009); atoms in the order of the SMILES, hydrogens last

molecule	bond	relaxed length (Å)	length (Å)	force on H, away from its neighbour (eV/Å)	energy above the relaxed shape (eV)
C=CO[C@H](/C=C\F)[C@@H]1CO1	C5–H15	1.079	1.295	-4.272	0.562

## C=CO[C@H](/C=C\F)[C@@H]1CO1

atom	x (Å)	y (Å)	z (Å)	Fx (eV/Å)	Fy (eV/Å)	Fz (eV/Å)
C1	0.541	2.665	-0.297	-0.031	-0.029	0.026
C2	-0.724	2.285	-0.112	0.046	-0.004	-0.018
O3	-1.200	1.050	0.196	0.013	0.002	0.038
C4	-0.244	0.000	0.335	-0.188	-0.027	-0.142
C5	0.202	-0.478	-1.011	-2.723	-1.058	-2.473
C6	1.462	-0.559	-1.407	-0.156	-0.087	-0.199
F7	2.483	-0.209	-0.602	-0.009	0.018	0.041
C8	-0.943	-1.074	1.125	0.001	-0.021	-0.015
C9	-0.503	-2.464	1.087	-0.019	0.003	-0.036
O10	-1.683	-2.045	0.391	0.005	-0.008	0.049
H11	1.388	1.999	-0.240	-0.010	0.012	-0.009
H12	0.725	3.704	-0.515	0.005	0.002	-0.005
H13	-1.545	2.981	-0.191	-0.013	0.012	0.000
H14	0.607	0.361	0.920	0.020	-0.012	-0.032
H15	-0.720	-0.842	-1.845	3.053	1.193	2.740
H16	1.799	-0.893	-2.376	0.013	0.004	0.005
H17	-1.445	-0.707	2.013	-0.003	0.007	0.012
H18	-0.680	-3.098	1.944	-0.002	-0.008	0.021
H19	0.325	-2.739	0.445	-0.001	0.004	-0.004